Reaction enthalpies from bond strengths, computed (isolated molecules, 298.15 K, bond dissociation enthalpies in kcal/mol, machine-learned potential, ±0.5 kcal/mol)

CC(N=O)N(C)C + CCl -> C + CN(C)C(C)(Cl)N=O
Broken: H-C in CC(N=O)N(C)C 65.3, C-Cl in CCl 83.6
Formed: H-C in C 104.7, C-Cl in CN(C)C(C)(Cl)N=O 53.5
ΔH = 148.9 - 158.2 = -9.3 kcal/mol

C#CCC(=O)NCCO + CCl -> C#CCC(=O)NC + OCCCl
Broken: N-C in C#CCC(=O)NCCO 101.0, C-Cl in CCl 83.6
Formed: N-C in C#CCC(=O)NC 97.6, C-Cl in OCCCl 86.0
ΔH = 184.6 - 183.6 = 1.0 kcal/mol

CC(=O)C=CCOO + Cl -> CC(=O)C=CCCl + OO
Broken: C-O in CC(=O)C=CCOO 51.5, Cl-H in Cl 103.0
Formed: C-Cl in CC(=O)C=CCCl 66.0, O-H in OO 86.9
ΔH = 154.5 - 152.9 = 1.6 kcal/mol